Reaction thermochemistry, calculated (isolated molecules, 298.15 K, from a machine-learned potential, ±0.5 kcal/mol):

reaction	reaction enthalpy (kcal/mol)
NC(=O)CN=C=O + methane, C -> acetamide, CC(N)=O + CN=C=O	3.5
NC(=O)CN=C=O + water, O -> ammonia, N + O=C=NCC(=O)O	1.8
NC(=O)CN=C=O + methane, C -> CCN=C=O + formamide, NC=O	7.6
NC(=O)CN=C=O + chlorine, ClCl -> NC(=O)C(Cl)N=C=O + hydrogen chloride, Cl	-26.9
NCCN=C=O + methane, C -> ethylamine, CCN + CN=C=O	5.9
NCCN=C=O + chlorine, ClCl -> NC(Cl)CN=C=O + hydrogen chloride, Cl	-34.6
NCCN=C=O + methane, C -> CCN=C=O + methylamine, CN	5.9
NCCN=C=O + chlorine, ClCl -> NCC(Cl)N=C=O + hydrogen chloride, Cl	-30.7
NCN=C=O + chlorine, ClCl -> NC(Cl)N=C=O + hydrogen chloride, Cl	-31.4